Bonds broken and formed (calculated, isolated molecules, 298.15 K, bond dissociation enthalpies in kJ/mol, ±2 kJ/mol)

C=COC(=O)CCOC + hydrogen ([H][H]) → dimethyl ether (COC) + vinyl acetate (C=COC(C)=O); broken C-C in C=COC(=O)CCOC 347, H-H in hydrogen ([H][H]) 435; formed C-H in dimethyl ether (COC) 402, C-H in vinyl acetate (C=COC(C)=O) 411; ΔH 782 - 813 = -31 kJ/mol

O=C(O)N1CCOC(c2ccccc2)C1 + hydrogen chloride (Cl) → O=C(O)N1CC(c2ccccc2)OCC1Cl + hydrogen ([H][H]); broken C-H in O=C(O)N1CCOC(c2ccccc2)C1 396, Cl-H in hydrogen chloride (Cl) 431; formed C-Cl in O=C(O)N1CC(c2ccccc2)OCC1Cl 338, H-H in hydrogen ([H][H]) 435; ΔH 827 - 773 = 54 kJ/mol

NCc1cncnn1 + chloromethane (CCl) → methane (C) + NCc1nncnc1Cl; broken H-C in NCc1cncnn1 439, C-Cl in chloromethane (CCl) 350; formed H-C in methane (C) 438, C-Cl in NCc1nncnc1Cl 377; ΔH 789 - 815 = -26 kJ/mol